Bond dissociation enthalpy by substituent, computed (gas phase, 298.15 K, from a machine-learned potential, ±0.02 eV)

substituent    molecule                 product                          bond dissociation enthalpy (eV)
cyano          N#Cc1ncccc1C=O           N#Cc1nc[c]cc1C=O + [H]           4.948
acetoxy        CC(=O)Oc1ncccc1C=O       CC(=O)Oc1nc[c]cc1C=O + [H]       4.965
dimethylamino  CN(C)c1ncccc1C=O         CN(C)c1nc[c]cc1C=O + [H]         4.965
nitro          O=Cc1cccnc1[N+](=O)[O-]  O=Cc1c[c]cnc1[N+](=O)[O-] + [H]  4.967
acetamido      CC(=O)Nc1ncccc1C=O       CC(=O)Nc1nc[c]cc1C=O + [H]       4.992

substituent      molecule            product                        bond dissociation enthalpy (eV)
H                CCCCCC(=O)O         [CH2]CCC + [CH2]C(=O)O         3.726
cyclopropyl      O=C(O)CCCCCC1CC1    [CH2]C(=O)O + [CH2]CCCC1CC1    3.727
methoxycarbonyl  COC(=O)CCCCCC(=O)O  [CH2]CCCC(=O)OC + [CH2]C(=O)O  3.732
bromo            O=C(O)CCCCCBr       [CH2]C(=O)O + [CH2]CCCBr       3.738
amino            NCCCCCC(=O)O        [CH2]CCCN + [CH2]C(=O)O        3.739

substituent  molecule              product                          bond dissociation enthalpy (eV)
cyclopropyl  NCC(CC1CC1)C1CC1      [NH2] + [CH2]C(CC1CC1)C1CC1      3.707
methoxy      COCC(CN)C1CC1         [CH2]C(COC)C1CC1 + [NH2]         3.723
propynyl     CC#CCC(CN)C1CC1       [CH2]C(CC#CC)C1CC1 + [NH2]       3.727
cyanomethyl  N#CCCC(CN)C1CC1       [CH2]C(CCC#N)C1CC1 + [NH2]       3.731
phenoxy      NCC(COc1ccccc1)C1CC1  [NH2] + [CH2]C(COc1ccccc1)C1CC1  3.735